Computed deprotonation enthalpies (gas phase, 298.15 K, ±0.6 kcal/mol)

Cc1cccc(NC(=O)CC(N)=O)c1

ion formed: atom; deprotonation enthalpy (kcal/mol)
- Cc1cccc([N-]C(=O)CC(N)=O)c1: N; 339.1
- Cc1cccc(NC(=O)[CH-]C(N)=O)c1: C; 340.8
- Cc1cccc(NC(=O)CC([NH-])=O)c1: N; 342.3

Cc1cccc(NC(=O)CCN)c1

- Cc1cccc([N-]C(=O)CCN)c1: N; 347.9
- Cc1cccc(NC(=O)[CH-]CN)c1: C; 365.0

Cc1cccc(NC(=O)CCc2ccccc2)c1

- Cc1cccc([N-]C(=O)CCc2ccccc2)c1: N; 347.1
- Cc1cccc(NC(=O)[CH-]Cc2ccccc2)c1: C; 363.1

Cc1cccc(NC(=O)CCl)c1

- Cc1cccc([N-]C(=O)CCl)c1: N; 344.8
- Cc1cccc(NC(=O)[CH-]Cl)c1: C; 359.3